# Computed geometry (gas phase, Å, at the energy minimum)

20
C6H12O2
H -1.7170 1.6897 2.5439
H -2.3788 0.3194 1.6517
H -1.8277 -1.5342 0.2589
C -0.7477 -1.6909 0.2765
H -0.5311 -2.3233 1.1394
H 1.3245 1.0001 -0.4910
C 2.0979 -0.1716 -2.4894
C -1.6009 1.0895 1.6435
H -0.4683 -2.2238 -0.6278
O -1.7854 1.9716 0.5515
C -0.2199 0.4428 1.6191
H 0.5302 1.2336 1.6701
H 2.1071 -0.7304 -3.4194
H -1.4626 1.5174 -0.2330
H 2.0351 0.8960 -2.7095
O 0.9627 -0.6051 -1.7614
C -0.0107 -0.3906 0.3876
H 3.0165 -0.3720 -1.9355
H -0.1093 -0.1805 2.5108
C 0.7854 0.0623 -0.5860
SMILES: CO/C=C(\C)CCO

52
C16H28F3N3O2
C 1.3694 -0.5657 -3.1958
C -1.0117 -1.2749 1.8178
C -1.8166 -2.6045 1.7443
C -1.8939 1.1636 -0.9345
H -1.1321 -3.4348 1.5490
F 2.9009 1.4232 1.2453
H -2.5547 -2.5659 0.9418
O -0.4054 -2.5175 -1.1499
F 0.8563 1.0661 1.7755
H -0.7250 -0.7686 -2.7313
H -0.3722 -0.2129 3.6274
H -1.9953 -1.8109 5.0286
C 1.9445 3.0400 -0.7986
F 2.2028 -0.5920 1.4590
H 2.9357 2.7234 -1.1240
H -0.8675 -2.8816 -0.3901
H 3.4772 -0.0664 -3.2623
H -2.7388 2.1300 0.8014
H -2.2526 0.7182 -1.8659
C -1.5444 -2.0266 4.0610
H 0.0391 -1.4881 1.6567
C 1.4998 0.6242 -0.4888
H -0.1138 0.8818 -2.6788
H 1.7754 4.0764 -2.5619
C 0.1184 -0.1505 -2.4322
H -1.2469 1.9917 -1.2221
H 2.0152 3.4198 0.2190
C -2.4712 -2.7912 3.1198
H 1.1903 -0.4396 -4.2641
N -1.5627 -0.3141 0.8791
N 0.5878 -1.6793 -0.5386
H -2.6001 -3.8393 3.3859
C 2.5668 0.2675 -2.7634
C 2.7660 0.1993 -1.2556
C 0.2773 -0.2848 -0.8967
H -3.7615 0.8784 0.1250
H 2.4015 1.3066 -3.0584
C -1.2293 -0.7704 3.2552
H 1.3801 4.9554 -1.2260
H 3.0355 -0.8138 -0.9509
N 1.3680 4.0402 -1.6423
H 1.5773 -1.6294 -3.0492
O 1.0534 1.9200 -0.8277
C -3.0740 1.6803 -0.1318
H -3.4559 -2.3211 3.1262
H 3.6042 0.8219 -0.9486
C -1.0555 0.1311 -0.1983
C 1.8456 0.6145 1.0144
H -0.6328 -2.6030 4.2380
H -2.0946 -0.1048 3.2541
H 1.4298 -1.9559 -1.0275
H -3.6096 2.4338 -0.7094
SMILES: CC/C(=N/C1CCCC1)[C@@]1(NO)CCCC[C@]1(OCN)C(F)(F)F